# Reaction thermochemistry (computed, gas phase, 298.15 K, ±0.03 eV)

reaction	heat of reaction (eV)
Cc1ccc(CC(CC=O)OC(F)(F)F)cc1 + hydroxylamine, NO → Cc1ccc(CC(CC=NO)OC(F)(F)F)cc1 + water, O	-0.563
Cc1ccc(CC(CC=O)OC(F)(F)F)cc1 + water, O → Cc1ccc(CC(CC(O)O)OC(F)(F)F)cc1	-0.332
Cc1ccc(CC(CC=O)OC(F)(F)F)cc1 + nitric acid, O[N+](=O)[O-] → Cc1ccc(CC(CC=O)OC(F)(F)F)cc1[N+](=O)[O-] + water, O	-1.244
Cc1ccc(CC(CC=O)OC(F)(F)F)cc1 + methane, C → acetaldehyde, CC=O + Cc1ccc(CC(C)OC(F)(F)F)cc1	0.059
Cc1ccc(CC(CC=O)OC(F)(F)F)cc1 + hydrogen peroxide, OO → Cc1ccc(CC(CC(=O)O)OC(F)(F)F)cc1 + water, O	-3.848
Cc1ccc(CC(CC=O)OC(F)(F)F)cc1 + chlorine, ClCl → Cc1ccc(CC(CC=O)OC(F)(F)F)c(Cl)c1 + hydrogen chloride, Cl	-1.264
Cc1ccc(CC(CC=O)OC(F)(F)F)cc1 + methanol, CO → COC(O)CC(Cc1ccc(C)cc1)OC(F)(F)F	-0.580
Cc1ccc(CC(CC=O)OC(F)(F)F)cc1 + methane, C → formaldehyde, C=O + CCC(Cc1ccc(C)cc1)OC(F)(F)F	0.408
COC(Cc1ccccc1)OC + chlorine, ClCl → COC(Cc1ccc(Cl)cc1)OC + hydrogen chloride, Cl	-1.285
COC(Cc1ccccc1)OC + chlorine, ClCl → COC(Cl)(Cc1ccccc1)OC + hydrogen chloride, Cl	-1.486
COC(Cc1ccccc1)OC + nitric acid, O[N+](=O)[O-] → COC(Cc1cccc([N+](=O)[O-])c1)OC + water, O	-1.348
COC(Cc1ccccc1)OC + chlorine, ClCl → COC(Cc1ccccc1)OCCl + hydrogen chloride, Cl	-1.417
COC(Cc1ccccc1)OC + methane, C → ethylbenzene, CCc1ccccc1 + COCOC	0.298
COC(Cc1ccccc1)OC + chlorine, ClCl → COC(Cc1cccc(Cl)c1)OC + hydrogen chloride, Cl	-1.291
COC(Cc1ccccc1)OC + nitric acid, O[N+](=O)[O-] → COC(Cc1ccccc1[N+](=O)[O-])OC + water, O	-1.251
COC(Cc1ccccc1)OC + methane, C → COC(C)OC + toluene, Cc1ccccc1	0.111
CC(=O)CNS(=O)(=O)CC(C)=O + hydrogen, [H][H] → CC(=O)CS(=O)(=O)NCC(C)O	-0.726
CC(=O)CNS(=O)(=O)CC(C)=O + methanol, CO → COC(C)(O)CNS(=O)(=O)CC(C)=O	-0.373
CC(=O)CNS(=O)(=O)CC(C)=O + methylamine, CN → CN=C(C)CS(=O)(=O)NCC(C)=O + water, O	-0.106
CC(=O)CNS(=O)(=O)CC(C)=O + water, O → CC(=O)CS(=O)(=O)NCC(C)(O)O	-0.297
CC(=O)CNS(=O)(=O)CC(C)=O + water, O → CC(=O)CNS(=O)(=O)CC(C)(O)O	-0.344
CC(=O)CNS(=O)(=O)CC(C)=O + hydrogen cyanide, C#N → CC(=O)CS(=O)(=O)NCC(C)(O)C#N	-0.452
CC(=O)CNS(=O)(=O)CC(C)=O + hydrogen cyanide, C#N → CC(=O)CNS(=O)(=O)CC(C)(O)C#N	-0.349
CC(=O)CNS(=O)(=O)CC(C)=O + methane, C → ethane, CC + CC(=O)CNS(=O)(=O)CC=O	0.509
CS(=O)(=O)CNC(=O)c1cccc(Br)c1 + chlorine, ClCl → CS(=O)(=O)CNC(=O)c1cccc(Br)c1Cl + hydrogen chloride, Cl	-1.074
CS(=O)(=O)CNC(=O)c1cccc(Br)c1 + hydrogen chloride, Cl → CS(=O)(=O)CNC(=O)c1cccc(Cl)c1 + hydrogen bromide, Br	0.046
CS(=O)(=O)CNC(=O)c1cccc(Br)c1 + water, O → CS(=O)(=O)CN + O=C(O)c1cccc(Br)c1	0.205
CS(=O)(=O)CNC(=O)c1cccc(Br)c1 + chlorine, ClCl → O=C(NCS(=O)(=O)CCl)c1cccc(Br)c1 + hydrogen chloride, Cl	-0.950
CS(=O)(=O)CNC(=O)c1cccc(Br)c1 + chlorine, ClCl → CS(=O)(=O)CNC(=O)c1cc(Cl)cc(Br)c1 + hydrogen chloride, Cl	-1.213
CS(=O)(=O)CNC(=O)c1cccc(Br)c1 + nitric acid, O[N+](=O)[O-] → CS(=O)(=O)CNC(=O)c1cccc(Br)c1[N+](=O)[O-] + water, O	-0.913
CS(=O)(=O)CNC(=O)c1cccc(Br)c1 + methane, C → CS(=O)(=O)CNC=O + Cc1cccc(Br)c1	0.355
CS(=O)(=O)CNC(=O)c1cccc(Br)c1 + chlorine, ClCl → CS(=O)(=O)C(Cl)NC(=O)c1cccc(Br)c1 + hydrogen chloride, Cl	-1.072
CC(C)C1CCN(F)C(=O)C1 + methane, C → ethane, CC + CCC1CCN(F)C(=O)C1	0.145
CC(C)C1CCN(F)C(=O)C1 + chlorine, ClCl → CC(C)C1CC(=O)N(F)CC1Cl + hydrogen chloride, Cl	-1.250
CC(C)C1CCN(F)C(=O)C1 + chlorine, ClCl → CC(C)(Cl)C1CCN(F)C(=O)C1 + hydrogen chloride, Cl	-1.423
CC(C)(C)CC=CCC1CC1 + methane, C → ethane, CC + CC(C)CC=CCC1CC1	0.216
CC(C)(C)CC=CCC1CC1 + water, O → CC(C)(C)CC(O)CCC1CC1	-0.353
CC(C)(C)CC=CCC1CC1 + hydrogen bromide, Br → CC(C)(C)CC(Br)CCC1CC1	-0.651
CC(C)(C)CC=CCC1CC1 + chlorine, ClCl → CC(C)(C)C(Cl)C=CCC1CC1 + hydrogen chloride, Cl	-1.334
CC(C)(C)CC=CCC1CC1 + hydrogen, [H][H] → CC(C)CC=CCC(C)(C)C	-1.654
CC(C)(C)CC=CCC1CC1 + methane, C → methylcyclopropane, CC1CC1 + CC=CCC(C)(C)C	0.124
CC(C)(C)CC=CCC1CC1 + chlorine, ClCl → CC(C)(C)CC=CC(Cl)C1CC1 + hydrogen chloride, Cl	-1.361
CC(C)(C)CC=CCC1CC1 + hydrogen, [H][H] → CC(C)(C)CCCCC1CC1	-1.174